Geometry and vibrations, computed (isolated molecules, Å, at the energy minimum)

CC(C)c1cccc(OCCl)c1, C10H13ClO:

25
C10H13ClO
C -0.322 2.215 -1.374
C -0.077 1.924 0.106
C 1.387 2.164 0.468
C -0.526 0.525 0.462
C -1.602 0.319 1.316
C -2.035 -0.974 1.608
C -1.395 -2.070 1.056
C -0.310 -1.863 0.209
O 0.271 -3.012 -0.282
C 1.469 -2.901 -0.951
Cl 1.278 -2.346 -2.654
C 0.125 -0.582 -0.096
H 0.258 1.537 -2.002
H -1.373 2.089 -1.629
H -0.026 3.236 -1.617
H -0.689 2.613 0.694
H 2.043 1.515 -0.114
H 1.666 3.195 0.253
H 1.570 1.969 1.524
H -2.110 1.170 1.749
H -2.875 -1.125 2.271
H -1.711 -3.080 1.270
H 2.148 -2.198 -0.474
H 1.896 -3.894 -1.010
H 0.941 -0.426 -0.786

Frequencies (harmonic, cm-1): 30, 54, 74, 120, 164, 211, 235, 259, 294, 314, 331, 345, 466, 471, 498, 553, 580, 631, 705, 713, 716, 802, 874, 880, 906, 934, 939, 974, 988, 1016, 1025, 1096, 1099, 1118, 1140, 1174, 1180, 1217, 1267, 1290, 1309, 1351, 1352, 1368, 1387, 1403, 1422, 1480, 1492, 1497, 1508, 1510, 1514, 1533, 1643, 1654, 3031, 3033, 3038, 3087, 3104, 3109, 3116, 3118, 3178, 3185, 3196, 3206, 3213
Zero-point energy: 548.6 kJ/mol
Entropy at 298.15 K (vibrations below 60 cm^-1 counted as 60): 455.4 J/(mol K)
Rotational constants (GHz): 1.009, 0.584, 0.418

CSCOC(=O)NCBr, C4H8BrNO2S:

17
C4H8BrNO2S
C -2.470 -1.199 -0.381
S -2.358 -1.009 1.409
C -1.282 0.411 1.527
O 0.105 0.106 1.314
C 0.576 0.362 0.079
O -0.045 0.859 -0.826
N 1.877 -0.060 -0.006
C 2.673 0.354 -1.094
Br 3.485 2.137 -0.832
H -2.790 -0.270 -0.846
H -3.215 -1.970 -0.557
H -1.521 -1.513 -0.805
H -1.587 1.185 0.829
H -1.348 0.765 2.551
H 2.325 -0.294 0.863
H 3.512 -0.312 -1.241
H 2.063 0.448 -1.982

Frequencies (harmonic, cm-1): 22, 39, 54, 78, 107, 172, 208, 275, 304, 344, 398, 551, 560, 604, 685, 714, 775, 789, 851, 925, 979, 985, 1024, 1058, 1195, 1236, 1268, 1303, 1309, 1356, 1374, 1457, 1474, 1479, 1486, 1547, 1803, 3058, 3097, 3138, 3154, 3156, 3170, 3220, 3635
Zero-point energy: 337.4 kJ/mol
Entropy at 298.15 K (vibrations below 60 cm^-1 counted as 60): 447.8 J/(mol K)
Rotational constants (GHz): 3.357, 0.307, 0.300

CC(=O)C/C=C\CCl, C6H9ClO:

17
C6H9ClO
C 0.279 0.052 2.142
C 0.057 -1.229 1.387
O 0.444 -2.303 1.788
C -0.662 -1.109 0.049
C 0.359 -0.819 -1.012
C 0.504 0.312 -1.708
C -0.365 1.514 -1.606
Cl 0.487 2.834 -0.724
H -0.680 0.415 2.514
H 0.951 -0.118 2.977
H 0.678 0.821 1.480
H -1.145 -2.064 -0.151
H -1.419 -0.328 0.104
H 1.072 -1.617 -1.186
H 1.326 0.387 -2.408
H -1.286 1.331 -1.064
H -0.600 1.922 -2.584

Frequencies (harmonic, cm-1): 35, 45, 56, 144, 156, 256, 266, 377, 457, 515, 551, 604, 690, 784, 833, 893, 927, 960, 1010, 1023, 1050, 1103, 1168, 1209, 1261, 1283, 1286, 1307, 1399, 1431, 1471, 1480, 1488, 1506, 1704, 1778, 3040, 3068, 3105, 3110, 3127, 3160, 3165, 3169, 3184
Zero-point energy: 362.7 kJ/mol
Entropy at 298.15 K (vibrations below 60 cm^-1 counted as 60): 406.9 J/(mol K)
Rotational constants (GHz): 2.969, 0.877, 0.730

Cc1nc(C#CO)c(SP(C)C)[nH]1, C8H11N2OPS:

24
C8H11N2OPS
C -1.063 -2.679 2.282
C -0.964 -1.397 1.536
N -0.604 -0.243 2.048
C -0.656 0.664 1.006
C -0.344 2.040 1.165
C -0.094 3.211 1.285
O 0.265 4.470 1.385
C -1.052 0.034 -0.156
S -1.342 0.618 -1.769
P 0.535 0.476 -2.756
C 1.054 -1.235 -2.348
C 1.641 1.384 -1.617
N -1.240 -1.284 0.209
H -0.385 -3.428 1.872
H -2.075 -3.081 2.247
H -0.795 -2.494 3.317
H -0.465 4.981 1.747
H 0.392 -1.948 -2.837
H 1.060 -1.413 -1.272
H 2.063 -1.383 -2.734
H 2.663 1.275 -1.985
H 1.582 1.003 -0.597
H 1.380 2.440 -1.617
H -1.554 -2.009 -0.412

Frequencies (harmonic, cm-1): 36, 49, 64, 68, 77, 99, 115, 177, 190, 220, 232, 251, 254, 263, 289, 312, 348, 410, 430, 457, 463, 487, 538, 562, 682, 693, 721, 722, 731, 835, 870, 907, 974, 995, 1023, 1045, 1068, 1157, 1191, 1263, 1311, 1325, 1327, 1384, 1420, 1435, 1455, 1464, 1471, 1479, 1494, 1509, 1566, 1591, 2362, 3025, 3029, 3046, 3110, 3112, 3115, 3130, 3141, 3162, 3654, 3807
Zero-point energy: 473.7 kJ/mol
Entropy at 298.15 K (vibrations below 60 cm^-1 counted as 60): 534.4 J/(mol K)
Rotational constants (GHz): 0.586, 0.579, 0.343